**Calculated bonds broken and formed (isolated molecules, 298.15 K, bond dissociation enthalpies in kJ/mol, machine-learned potential, ±2 kJ/mol)**

C=C(C)CC(=O)NO + F (hydrogen fluoride) → C=C(C)CC(=O)F + NO (hydroxylamine)
Broken: C-N in C=C(C)CC(=O)NO 328.4, F-H in F (hydrogen fluoride) 570.3
Formed: C-F in C=C(C)CC(=O)F 506.8, N-H in NO (hydroxylamine) 354.8
ΔH = 898.7 - 861.6 = 37.1 kJ/mol

CC(C)CC(=O)NO + OO (hydrogen peroxide) → CC(CO)CC(=O)NO + O (water)
Broken: C-H in CC(C)CC(=O)NO 426.3, O-O in OO (hydrogen peroxide) 209.5
Formed: C-O in CC(CO)CC(=O)NO 402.5, H-O in O (water) 496.4
ΔH = 635.8 - 898.9 = -263.1 kJ/mol